Conformers, computed (gas phase, atoms numbered as in the SMILES, hydrogens last, ±0.1 kcal/mol)

CN(C)Cc1cccc(O)c1:

conformer: shape | ΔE (kcal/mol)
1: C1-N2-C4-C5 -171°; N2-C4-C5-C6 -130°; C8-C9-O10-H23 -179° | 0.00
2: C1-N2-C4-C5 -172°; N2-C4-C5-C6 -135°; C8-C9-O10-H23 0° | 0.44
3: C1-N2-C4-C5 171°; N2-C4-C5-C6 -54°; C8-C9-O10-H23 1° | 0.46
4: C1-N2-C4-C5 -64°; N2-C4-C5-C6 -89°; C8-C9-O10-H23 -1° | 1.58
5: C1-N2-C4-C5 -63°; N2-C4-C5-C6 -89°; C8-C9-O10-H23 179° | 1.60

CN(C)Cc1cccc(S)c1:

1: C1-N2-C4-C5 171°; N2-C4-C5-C6 133°; C8-C9-S10-H23 179° | 0.00
2: C1-N2-C4-C5 67°; N2-C4-C5-C6 -134°; C8-C9-S10-H23 0° | 0.15
3: C1-N2-C4-C5 172°; N2-C4-C5-C6 -50°; C8-C9-S10-H23 3° | 0.22
4: C1-N2-C4-C5 171°; N2-C4-C5-C6 -49°; C8-C9-S10-H23 -178° | 0.25
5: C1-N2-C4-C5 -63°; N2-C4-C5-C6 -89°; C8-C9-S10-H23 -3° | 1.37